**Computed reaction enthalpies from bond strengths (isolated molecules, 298.15 K, bond dissociation enthalpies in kJ/mol, from a machine-learned potential, ±2 kJ/mol)**

CC(C)(O)Cc1ccccc1 + O (water) → OCc1ccccc1 (benzyl alcohol) + CC(C)O (2-propanol); broken C-C in CC(C)(O)Cc1ccccc1 313, O-H in O (water) 496; formed C-O in OCc1ccccc1 (benzyl alcohol) 340, C-H in CC(C)O (2-propanol) 393; ΔH 809 - 733 = 76 kJ/mol